One bond to hydrogen stretched or pressed, calculated positions (bohr) and forces (hartree/bohr, ±0.00018). Atoms in the order of the SMILES, hydrogens last

molecule	bond	relaxed length (bohr)	length (bohr)	force on H, away from its neighbour (hartree/bohr)	energy above the relaxed shape (hartree)
CP(C)/C=C\OCCC#N	C1–H12	2.058	1.811	0.1248	0.0136

## CP(C)/C=C\OCCC#N

atom	x (bohr)	y (bohr)	z (bohr)	Fx (hartree/bohr)	Fy (hartree/bohr)	Fz (hartree/bohr)
C1	-5.312	0.880	3.691	0.1097	-0.0292	0.0361
P2	-3.245	0.706	0.909	0.0017	-0.0005	0.0010
C3	-3.006	4.089	0.159	0.0004	0.0002	-0.0001
C4	-0.261	0.209	2.529	0.0005	-0.0001	-0.0008
C5	1.947	0.150	1.315	-0.0008	0.0003	-0.0001
O6	2.091	0.721	-1.201	0.0000	-0.0002	0.0001
C7	3.863	-0.755	-2.551	0.0005	0.0001	0.0000
C8	2.778	-3.385	-3.042	-0.0005	0.0000	-0.0001
C9	4.556	-4.935	-4.473	0.0006	-0.0002	-0.0004
N10	6.017	-6.096	-5.610	-0.0004	0.0003	0.0004
H11	-5.416	-0.968	4.588	0.0019	-0.0006	0.0006
H12	-6.982	1.337	3.160	-0.1150	0.0314	-0.0370
H13	-4.648	2.265	5.068	0.0017	-0.0012	0.0000
H14	-4.795	4.727	-0.636	-0.0002	0.0002	-0.0001
H15	-2.559	5.216	1.825	0.0000	-0.0002	-0.0001
H16	-1.534	4.355	-1.254	-0.0002	-0.0001	0.0002
H17	-0.233	-0.127	4.547	-0.0001	-0.0001	0.0002
H18	3.742	-0.250	2.225	0.0004	-0.0001	0.0001
H19	4.215	0.223	-4.323	0.0000	-0.0001	0.0001
H20	5.640	-0.892	-1.504	-0.0003	0.0000	-0.0001
H21	2.355	-4.316	-1.253	0.0001	0.0000	-0.0001
H22	1.015	-3.214	-4.090	0.0002	-0.0001	0.0001